Calculated proton affinities (isolated molecules, 298.15 K, from a machine-learned potential, ±1.9 kJ/mol):

COC(Cl)CP(C)C:

ion formed	atom	proton affinity (kJ/mol)
COC(Cl)C[PH+](C)C	P	960

CP(C)C1C=CCC1:

ion formed	atom	proton affinity (kJ/mol)
C[PH+](C)C1C=CCC1	P	973

CCOC(=O)CC(C)=O:

ion formed	atom	proton affinity (kJ/mol)
CCOC(=[OH+])CC(C)=O	O	885